Computed vibrations of C[Si](C)(C)/C=C\C(=O)CCCO, C9H18O2Si (isolated molecules, harmonic)

Harmonic vibrations (cm^-1): 26, 38, 66, 95, 125, 135, 135, 145, 163, 176, 182, 215, 220, 224, 232, 308, 335, 362, 477, 509, 548, 587, 628, 652, 672, 685, 700, 710, 763, 770, 790, 827, 863, 870, 874, 877, 896, 964, 1020, 1048, 1060, 1104, 1148, 1196, 1199, 1253, 1283, 1284, 1293, 1296, 1342, 1380, 1407, 1415, 1436, 1455, 1462, 1465, 1466, 1475, 1483, 1484, 1498, 1518, 1616, 1721, 3018, 3023, 3030, 3032, 3039, 3065, 3091, 3102, 3104, 3104, 3105, 3106, 3109, 3127, 3142, 3144, 3150, 3761
Zero-point energy: 669.3 kJ/mol
Entropy at 298.15 K (vibrations below 60 cm^-1 counted as 60): 531.3 J/(mol K)
Rotational constants (GHz): 1.415, 0.440, 0.410